# Conformers (calculated, gas phase, atoms numbered as in the SMILES, hydrogens last, from a machine-learned potential, ±0.4 kJ/mol)

## C#C[C@H]1CCC[C@@H](C(C)(C)C)O1

| conformer | shape | ΔE (kJ/mol) |
| --- | --- | --- |
| 1 | C6-C7-C8-C9 63°; C2 on C3 equatorial; C8 on C7 equatorial | 0.00 |
| 2 | C6-C7-C8-C9 -173° | 20.95 |
| 3 | C6-C7-C8-C9 57° | 23.12 |

## C#C[C@H]1CCC[C@@H](C(C)=O)O1

| conformer | shape | ΔE (kJ/mol) |
| --- | --- | --- |
| 1 | C6-C7-C8-C9 113°; C2 on C3 equatorial; C8 on C7 equatorial | 0.00 |
| 2 | C6-C7-C8-C9 176°; C2 on C3 axial; C8 on C7 axial | 7.35 |
| 3 | C6-C7-C8-C9 -74°; C2 on C3 equatorial; C8 on C7 equatorial | 16.56 |
| 4 | C6-C7-C8-C9 145° | 22.51 |
| 5 | C6-C7-C8-C9 98° | 23.69 |

## C#C[C@H]1CCC[C@@H](C(C)C)O1

| conformer | shape | ΔE (kJ/mol) |
| --- | --- | --- |
| 1 | C6-C7-C8-C9 180°; C2 on C3 equatorial; C8 on C7 equatorial | 0.00 |
| 2 | C6-C7-C8-C9 64°; C2 on C3 equatorial; C8 on C7 equatorial | 0.87 |
| 3 | C6-C7-C8-C9 -56° | 20.87 |
| 4 | C6-C7-C8-C9 60° | 24.16 |
| 5 | C6-C7-C8-C9 -70° | 24.88 |

## C#C[C@H]1CCC[C@@H](C(N)=O)O1

| conformer | shape | ΔE (kJ/mol) |
| --- | --- | --- |
| 1 | C6-C7-C8-N9 121°; C7-C8-N9-H21 3°; C2 on C3 equatorial; C8 on C7 equatorial | 0.00 |
| 2 | C6-C7-C8-N9 122°; C7-C8-N9-H21 175° | 21.85 |
| 3 | C6-C7-C8-N9 110°; C7-C8-N9-H21 6° | 22.20 |
| 4 | C6-C7-C8-N9 121°; C7-C8-N9-H21 0° | 24.18 |
| 5 | C6-C7-C8-N9 150°; C7-C8-N9-H21 -16° | 25.50 |

## C#C[C@H]1CCC[C@H](C=C)O1

| conformer | shape | ΔE (kJ/mol) |
| --- | --- | --- |
| 1 | C6-C7-C8-C9 -121°; C2 on C3 axial; C8 on C7 equatorial | 0.00 |
| 2 | C6-C7-C8-C9 11°; C2 on C3 axial; C8 on C7 equatorial | 2.34 |
| 3 | C6-C7-C8-C9 -126° | 21.18 |
| 4 | C6-C7-C8-C9 -129° | 22.88 |
| 5 | C6-C7-C8-C9 14° | 23.29 |

## C#C[C@H]1CCC[C@@H](C=C)O1

| conformer | shape | ΔE (kJ/mol) |
| --- | --- | --- |
| 1 | C6-C7-C8-C9 120°; C2 on C3 equatorial; C8 on C7 equatorial | 0.00 |
| 2 | C6-C7-C8-C9 -112°; C2 on C3 equatorial; C8 on C7 equatorial | 1.60 |
| 3 | C6-C7-C8-C9 114° | 22.78 |
| 4 | C6-C7-C8-C9 124° | 23.77 |
| 5 | C6-C7-C8-C9 -109° | 24.51 |